# Effects of one substituent, computed (gas phase, 298.15 K, machine-learned potential, ±0.5 kcal/mol)

## Bond dissociation enthalpy

| substituent | molecule | product | bond dissociation enthalpy (kcal/mol) |
| --- | --- | --- | --- |
| methoxy | COCOC(=O)C(N)C(N)=O | COCOC(=O)C([NH])C(N)=O + [H] | 101.9 |
| ethynyl | C#CCOC(=O)C(N)C(N)=O | C#CCOC(=O)C([NH])C(N)=O + [H] | 102.0 |
| hydroxy | NC(=O)C(N)C(=O)OCO | [NH]C(C(N)=O)C(=O)OCO + [H] | 102.0 |
| isopropyl | CC(C)COC(=O)C(N)C(N)=O | CC(C)COC(=O)C([NH])C(N)=O + [H] | 102.1 |
| trifluoromethyl | NC(=O)C(N)C(=O)OCC(F)(F)F | [NH]C(C(N)=O)C(=O)OCC(F)(F)F + [H] | 102.2 |
| hydroxymethyl | NC(=O)C(N)C(=O)OCCO | [NH]C(C(N)=O)C(=O)OCCO + [H] | 102.4 |
| aminomethyl | NCCOC(=O)C(N)C(N)=O | [NH]C(C(N)=O)C(=O)OCCN + [H] | 102.7 |
| dimethylamino | CN(C)COC(=O)C(N)C(N)=O | CN(C)COC(=O)C([NH])C(N)=O + [H] | 102.8 |

## Deprotonation enthalpy

| substituent | molecule | product | deprotonation enthalpy (kcal/mol) |
| --- | --- | --- | --- |
| nitro | C=CC1CC(=O)N([N+](=O)[O-])C1 | C=CC1[CH-]C(=O)N([N+](=O)[O-])C1 | 349.1 |
| bromo | C=CC1CC(=O)N(Br)C1 | C=CC1[CH-]C(=O)N(Br)C1 | 359.6 |
| acetamido | C=CC1CC(=O)N(NC(C)=O)C1 | C=CC1[CH-]C(=O)N(NC(C)=O)C1 | 360.0 |
| ethynyl | C#CN1CC(C=C)CC1=O | C#CN1CC(C=C)[CH-]C1=O | 361.8 |
| dimethylamino | C=CC1CC(=O)N(N(C)C)C1 | C=CC1[CH-]C(=O)N(N(C)C)C1 | 368.0 |
| benzyl | C=CC1CC(=O)N(Cc2ccccc2)C1 | C=CC1[CH-]C(=O)N(Cc2ccccc2)C1 | 368.2 |
| tert-butyl | C=CC1CC(=O)N(C(C)(C)C)C1 | C=CC1[CH-]C(=O)N(C(C)(C)C)C1 | 370.5 |
| methyl | C=CC1CC(=O)N(C)C1 | C=CC1[CH-]C(=O)N(C)C1 | 371.5 |

## Hydrolysis of the C(=O)-O bond with O

| substituent | molecule | product | reaction enthalpy (kcal/mol) |
| --- | --- | --- | --- |
| aminomethyl | C=CC(O)OC(=O)CCN | C=CC(O)O + NCCC(=O)O | 2.9 |
| cyanomethyl | C=CC(O)OC(=O)CCC#N | C=CC(O)O + N#CCCC(=O)O | 2.9 |
| acetamido | C=CC(O)OC(=O)CNC(C)=O | C=CC(O)O + CC(=O)NCC(=O)O | 3.0 |
| H | C=CC(O)OC(C)=O | C=CC(O)O + CC(=O)O | 3.1 |
| formyl | C=CC(O)OC(=O)CC=O | C=CC(O)O + O=CCC(=O)O | 3.2 |
| 4-nitrophenyl | C=CC(O)OC(=O)Cc1ccc([N+](=O)[O-])cc1 | C=CC(O)O + O=C(O)Cc1ccc([N+](=O)[O-])cc1 | 3.7 |